## Electron affinities of radicals, calculated (gas phase, 298.15 K, from a machine-learned potential, ±0.02 eV)

radical	anion	electron affinity (eV)
[O]Cc1csc(C=O)n1	O=Cc1nc(C[O-])cs1	2.534